Vibrations, computed (gas phase, harmonic)

C=CCC(=O)O/N=C/CN, C6H10N2O2

Vibrational wavenumbers, cm⁻¹: 19, 32, 60, 92, 102, 148, 184, 230, 272, 319, 354, 402, 450, 554, 603, 688, 750, 837, 896, 914, 935, 944, 963, 974, 986, 1012, 1020, 1129, 1160, 1172, 1197, 1248, 1322, 1343, 1358, 1387, 1397, 1453, 1472, 1478, 1679, 1696, 1701, 1844, 3037, 3039, 3073, 3104, 3114, 3145, 3183, 3240, 3508, 3582
Zero-point energy: 423 kJ/mol
Entropy at 298.15 K (vibrations below 60 cm^-1 counted as 60): 448.2 J/(mol K)
Rotational constants (GHz): 4.960, 0.468, 0.441

C=CCC(=O)O/N=C\CN, C6H10N2O2

Vibrational wavenumbers, cm⁻¹: 26, 62, 69, 98, 111, 135, 192, 214, 272, 364, 409, 476, 518, 536, 563, 618, 764, 820, 859, 872, 930, 941, 967, 975, 985, 1017, 1069, 1114, 1144, 1170, 1192, 1248, 1300, 1324, 1335, 1366, 1416, 1443, 1468, 1488, 1669, 1700, 1701, 1832, 3029, 3057, 3079, 3111, 3145, 3181, 3181, 3240, 3517, 3604
Zero-point energy: 424 kJ/mol
Entropy at 298.15 K (vibrations below 60 cm^-1 counted as 60): 444.2 J/(mol K)
Rotational constants (GHz): 4.255, 0.504, 0.461

C=CCC(=O)O/N=C/NC(C)=O, C7H10N2O3

Vibrational wavenumbers, cm⁻¹: 14, 23, 43, 53, 75, 87, 117, 168, 182, 245, 269, 372, 378, 408, 452, 548, 553, 588, 613, 616, 647, 774, 912, 933, 940, 956, 984, 996, 1004, 1021, 1025, 1061, 1123, 1174, 1228, 1248, 1268, 1319, 1336, 1357, 1405, 1456, 1472, 1473, 1495, 1514, 1699, 1707, 1783, 1843, 3034, 3056, 3116, 3130, 3146, 3176, 3184, 3199, 3240, 3632
Zero-point energy: 448 kJ/mol
Entropy at 298.15 K (vibrations below 60 cm^-1 counted as 60): 493.6 J/(mol K)
Rotational constants (GHz): 3.482, 0.278, 0.264